Computed conformers of N#C[C@@](N)(Cc1ccco1)c1ccco1 (gas phase, atoms numbered as in the SMILES, hydrogens last, ±0.4 kJ/mol)

| conformer | shape | ΔE (kJ/mol) |
| --- | --- | --- |
| 1 | C2-C3-N4-H16 70°; C2-C3-C5-C6 -56°; C3-C5-C6-C7 100°; C2-C3-C11-C12 132° | 0.0 |
| 2 | C2-C3-N4-H16 -61°; C2-C3-C5-C6 58°; C3-C5-C6-C7 88°; C2-C3-C11-C12 7° | 3.6 |
| 3 | C2-C3-N4-H16 -61°; C2-C3-C5-C6 57°; C3-C5-C6-C7 77°; C2-C3-C11-C12 7° | 3.7 |
| 4 | C2-C3-N4-H16 173°; C2-C3-C5-C6 173°; C3-C5-C6-C7 -103°; C2-C3-C11-C12 121° | 4.1 |
| 5 | C2-C3-N4-H16 -170°; C2-C3-C5-C6 -64°; C3-C5-C6-C7 90°; C2-C3-C11-C12 -3° | 6.1 |